Electron affinities of radicals, calculated (isolated molecules, 298.15 K, ±0.5 kcal/mol):

radical: anion | electron affinity (kcal/mol)
[CH2]S(=O)(=O)CC(=O)NCC1CC1: [CH2-]S(=O)(=O)CC(=O)NCC1CC1 | 61.4
CS(=O)(=O)[CH]C(=O)NCC1CC1: CS(=O)(=O)[CH-]C(=O)NCC1CC1 | 70.1
CS(=O)(=O)CC(=O)[N]CC1CC1: CS(=O)(=O)CC(=O)[N-]CC1CC1 | 78.5
[CH2]S(=O)(=O)CC(=O)NCC=O: [CH2-]S(=O)(=O)CC(=O)NCC=O | 64.5
CS(=O)(=O)[CH]C(=O)NCC=O: CS(=O)(=O)[CH-]C(=O)NCC=O | 75.5
CS(=O)(=O)CC(=O)[N]CC=O: CS(=O)(=O)CC(=O)[N-]CC=O | 88.0
CS(=O)(=O)CC(=O)N[CH]C=O: CS(=O)(=O)CC(=O)N[CH-]C=O | 53.4